# Computed enthalpies of homolysis (gas phase, 298.15 K, ±0.6 kcal/mol)

## COc1ccc(C2CCCC2)cc1

bond	radicals formed	enthalpy of homolysis (kcal/mol)
C-H	COc1[c]cc(C2CCCC2)cc1 + [H]	112.3
C-H	COc1c[c]c(C2CCCC2)cc1 + [H]	111.9
C-O	C[O] + [c]1ccc(C2CCCC2)cc1	101.6
C-C	COc1cc[c]cc1 + [CH]1CCCC1	99.7
C-H	[CH2]Oc1ccc(C2CCCC2)cc1 + [H]	97.4
C-H	COc1ccc(C2C[CH]CC2)cc1 + [H]	96.0
C-H	COc1ccc(C2[CH]CCC2)cc1 + [H]	96.0
C-H	COc1ccc([C]2CCCC2)cc1 + [H]	82.8
C-O	[CH3] + [O]c1ccc(C2CCCC2)cc1	63.2

## CC(C)c1nc(O)c[nH]1

bond	radicals formed	enthalpy of homolysis (kcal/mol)
C-H	CC(C)c1nc(O)[c][nH]1 + [H]	117.2
C-O	CC(C)c1n[c]c[nH]1 + [OH]	117.0
C-C	C[CH]C + Oc1c[nH][c]n1	108.4
C-H	[CH2]C(C)c1nc(O)c[nH]1 + [H]	101.6
N-H	CC(C)C1=NC(O)=C[N]1 + [H]	84.5
C-H	C[C](C)c1nc(O)c[nH]1 + [H]	83.7
O-H	CC(C)c1nc([O])c[nH]1 + [H]	81.5
C-C	[CH3] + C[CH]c1nc(O)c[nH]1	74.5

## CC(=O)c1cc(C2CC2)ccn1

bond	radicals formed	enthalpy of homolysis (kcal/mol)
C-H	CC(=O)c1[c]c(C2CC2)ccn1 + [H]	114.4
C-C	CC(=O)c1c[c]ccn1 + [CH]1CC1	113.6
C-H	CC(=O)c1cc(C2CC2)[c]cn1 + [H]	113.2
C-H	CC(=O)c1cc(C2[CH]C2)ccn1 + [H]	108.6
C-H	CC(=O)c1cc(C2CC2)c[c]n1 + [H]	107.6
C-H	CC(=O)c1cc([C]2CC2)ccn1 + [H]	99.1
C-H	[CH2]C(=O)c1cc(C2CC2)ccn1 + [H]	95.6
C-C	C[C]=O + [c]1cc(C2CC2)ccn1	94.5
C-C	[CH3] + O=[C]c1cc(C2CC2)ccn1	88.6

## CC(=O)c1ccc2cccc(Cl)c2c1

bond	radicals formed	enthalpy of homolysis (kcal/mol)
C-H	CC(=O)c1ccc2cc[c]c(Cl)c2c1 + [H]	114.6
C-H	CC(=O)c1ccc2[c]ccc(Cl)c2c1 + [H]	113.9
C-H	CC(=O)c1[c]cc2cccc(Cl)c2c1 + [H]	113.3
C-H	CC(=O)c1c[c]c2cccc(Cl)c2c1 + [H]	113.2
C-H	CC(=O)c1ccc2c[c]cc(Cl)c2c1 + [H]	113.1
C-H	CC(=O)c1[c]c2c(Cl)cccc2cc1 + [H]	112.6
C-C	C[C]=O + Clc1cccc2cc[c]cc12	98.6
C-Cl	CC(=O)c1ccc2ccc[c]c2c1 + [Cl]	97.2
C-H	[CH2]C(=O)c1ccc2cccc(Cl)c2c1 + [H]	96.7
C-C	[CH3] + O=[C]c1ccc2cccc(Cl)c2c1	85.5

## COc1ccc2nc(CO)[nH]c2c1

bond	radicals formed	enthalpy of homolysis (kcal/mol)
C-H	COc1c[c]c2nc(CO)[nH]c2c1 + [H]	114.4
C-H	COc1[c]c2[nH]c(CO)nc2cc1 + [H]	113.7
C-H	COc1[c]cc2nc(CO)[nH]c2c1 + [H]	113.2
C-C	COc1ccc2n[c][nH]c2c1 + [CH2]O	105.7
O-H	COc1ccc2nc(C[O])[nH]c2c1 + [H]	104.9
C-O	C[O] + OCc1nc2cc[c]cc2[nH]1	101.3
C-H	[CH2]Oc1ccc2nc(CO)[nH]c2c1 + [H]	97.3
N-H	COc1ccc2c(c1)[N]C(CO)=N2 + [H]	93.2
C-H	COc1ccc2nc([CH]O)[nH]c2c1 + [H]	83.9
C-O	[CH2]c1nc2ccc(OC)cc2[nH]1 + [OH]	81.4
C-O	[CH3] + [O]c1ccc2nc(CO)[nH]c2c1	60.9